Enthalpies of homolysis, computed (gas phase, 298.15 K, some bonds left out, from a machine-learned potential, ±0.6 kcal/mol):

**NS(=O)(=O)C1CSCN1**

{"bond": "C-S", "radicals_formed": "N[S](=O)=O + [CH]1CSCN1", "enthalpy_of_homolysis_kcal_per_mol": 68.5}
{"bond": "N-S", "radicals_formed": "[NH2] + O=[S](=O)C1CSCN1", "enthalpy_of_homolysis_kcal_per_mol": 74.0}
{"bond": "C-H", "radicals_formed": "NS(=O)(=O)C1[CH]SCN1 + [H]", "enthalpy_of_homolysis_kcal_per_mol": 89.9}
{"bond": "C-H", "radicals_formed": "NS(=O)(=O)[C]1CSCN1 + [H]", "enthalpy_of_homolysis_kcal_per_mol": 90.5}
{"bond": "C-H", "radicals_formed": "NS(=O)(=O)C1CS[CH]N1 + [H]", "enthalpy_of_homolysis_kcal_per_mol": 92.0}
{"bond": "N-H", "radicals_formed": "NS(=O)(=O)C1CSC[N]1 + [H]", "enthalpy_of_homolysis_kcal_per_mol": 94.9}
{"bond": "N-H", "radicals_formed": "[NH]S(=O)(=O)C1CSCN1 + [H]", "enthalpy_of_homolysis_kcal_per_mol": 108.5}

**NS(=O)(=O)C1Cc2ncoc2S1**

{"bond": "C-S", "radicals_formed": "N[S](=O)=O + [CH]1Cc2ncoc2S1", "enthalpy_of_homolysis_kcal_per_mol": 64.4}
{"bond": "N-S", "radicals_formed": "[NH2] + O=[S](=O)C1Cc2ncoc2S1", "enthalpy_of_homolysis_kcal_per_mol": 77.6}
{"bond": "C-H", "radicals_formed": "NS(=O)(=O)C1[CH]c2ncoc2S1 + [H]", "enthalpy_of_homolysis_kcal_per_mol": 85.1}
{"bond": "C-H", "radicals_formed": "NS(=O)(=O)[C]1Cc2ncoc2S1 + [H]", "enthalpy_of_homolysis_kcal_per_mol": 89.9}
{"bond": "N-H", "radicals_formed": "[NH]S(=O)(=O)C1Cc2ncoc2S1 + [H]", "enthalpy_of_homolysis_kcal_per_mol": 107.7}
{"bond": "C-H", "radicals_formed": "NS(=O)(=O)C1Cc2n[c]oc2S1 + [H]", "enthalpy_of_homolysis_kcal_per_mol": 119.6}

**NS(=O)(=O)C1Cc2nonc2CC1F**

{"bond": "C-S", "radicals_formed": "N[S](=O)=O + FC1[CH]Cc2nonc2C1", "enthalpy_of_homolysis_kcal_per_mol": 72.6}
{"bond": "N-S", "radicals_formed": "[NH2] + O=[S](=O)C1Cc2nonc2CC1F", "enthalpy_of_homolysis_kcal_per_mol": 78.6}
{"bond": "C-H", "radicals_formed": "NS(=O)(=O)C1[CH]c2nonc2CC1F + [H]", "enthalpy_of_homolysis_kcal_per_mol": 89.4}
{"bond": "C-H", "radicals_formed": "NS(=O)(=O)C1Cc2nonc2[CH]C1F + [H]", "enthalpy_of_homolysis_kcal_per_mol": 91.4}
{"bond": "C-H", "radicals_formed": "NS(=O)(=O)C1Cc2nonc2C[C]1F + [H]", "enthalpy_of_homolysis_kcal_per_mol": 98.4}
{"bond": "C-H", "radicals_formed": "NS(=O)(=O)[C]1Cc2nonc2CC1F + [H]", "enthalpy_of_homolysis_kcal_per_mol": 99.0}
{"bond": "N-H", "radicals_formed": "[NH]S(=O)(=O)C1Cc2nonc2CC1F + [H]", "enthalpy_of_homolysis_kcal_per_mol": 107.8}
{"bond": "C-F", "radicals_formed": "NS(=O)(=O)C1[CH]Cc2nonc2C1 + [F]", "enthalpy_of_homolysis_kcal_per_mol": 111.4}

**NS(=O)(=O)C1NCCS1**

{"bond": "C-S", "radicals_formed": "N[S](=O)=O + [CH]1NCCS1", "enthalpy_of_homolysis_kcal_per_mol": 64.9}
{"bond": "C-H", "radicals_formed": "NS(=O)(=O)[C]1NCCS1 + [H]", "enthalpy_of_homolysis_kcal_per_mol": 86.6}
{"bond": "C-H", "radicals_formed": "NS(=O)(=O)C1N[CH]CS1 + [H]", "enthalpy_of_homolysis_kcal_per_mol": 92.5}
{"bond": "C-H", "radicals_formed": "NS(=O)(=O)C1NC[CH]S1 + [H]", "enthalpy_of_homolysis_kcal_per_mol": 93.5}
{"bond": "N-H", "radicals_formed": "NS(=O)(=O)C1[N]CCS1 + [H]", "enthalpy_of_homolysis_kcal_per_mol": 96.3}
{"bond": "N-H", "radicals_formed": "[NH]S(=O)(=O)C1NCCS1 + [H]", "enthalpy_of_homolysis_kcal_per_mol": 108.2}

**NS(=O)(=O)C1NCNC2CNCCCCC21**

{"bond": "C-S", "radicals_formed": "N[S](=O)=O + [CH]1NCNC2CNCCCCC12", "enthalpy_of_homolysis_kcal_per_mol": 69.4}
{"bond": "N-S", "radicals_formed": "[NH2] + O=[S](=O)C1NCNC2CNCCCCC21", "enthalpy_of_homolysis_kcal_per_mol": 72.9}
{"bond": "C-H", "radicals_formed": "NS(=O)(=O)C1NCNC2CN[CH]CCCC21 + [H]", "enthalpy_of_homolysis_kcal_per_mol": 88.6}
{"bond": "C-H", "radicals_formed": "NS(=O)(=O)[C]1NCNC2CNCCCCC12 + [H]", "enthalpy_of_homolysis_kcal_per_mol": 89.1}
{"bond": "C-H", "radicals_formed": "NS(=O)(=O)C1NCN[C]2CNCCCCC21 + [H]", "enthalpy_of_homolysis_kcal_per_mol": 90.1}
{"bond": "C-H", "radicals_formed": "NS(=O)(=O)C1NCNC2[CH]NCCCCC21 + [H]", "enthalpy_of_homolysis_kcal_per_mol": 91.9}
{"bond": "N-H", "radicals_formed": "NS(=O)(=O)C1NCNC2C[N]CCCCC21 + [H]", "enthalpy_of_homolysis_kcal_per_mol": 92.6}
{"bond": "C-H", "radicals_formed": "NS(=O)(=O)C1NCNC2CNCCC[CH]C21 + [H]", "enthalpy_of_homolysis_kcal_per_mol": 93.4}
{"bond": "C-H", "radicals_formed": "NS(=O)(=O)C1N[CH]NC2CNCCCCC21 + [H]", "enthalpy_of_homolysis_kcal_per_mol": 93.8}
{"bond": "C-H", "radicals_formed": "NS(=O)(=O)C1NCNC2CNCCCC[C]21 + [H]", "enthalpy_of_homolysis_kcal_per_mol": 94.3}
{"bond": "C-H", "radicals_formed": "NS(=O)(=O)C1NCNC2CNCC[CH]CC21 + [H]", "enthalpy_of_homolysis_kcal_per_mol": 94.6}
{"bond": "C-H", "radicals_formed": "NS(=O)(=O)C1NCNC2CNC[CH]CCC21 + [H]", "enthalpy_of_homolysis_kcal_per_mol": 97.2}
{"bond": "N-H", "radicals_formed": "NS(=O)(=O)C1[N]CNC2CNCCCCC21 + [H]", "enthalpy_of_homolysis_kcal_per_mol": 97.6}
{"bond": "N-H", "radicals_formed": "NS(=O)(=O)C1NC[N]C2CNCCCCC21 + [H]", "enthalpy_of_homolysis_kcal_per_mol": 97.8}
{"bond": "N-H", "radicals_formed": "[NH]S(=O)(=O)C1NCNC2CNCCCCC21 + [H]", "enthalpy_of_homolysis_kcal_per_mol": 107.6}

**NS(=O)(=O)C1OCC(Nc2ccc3ccccc3c2)O1**

{"bond": "C-S", "radicals_formed": "N[S](=O)=O + [CH]1OCC(Nc2ccc3ccccc3c2)O1", "enthalpy_of_homolysis_kcal_per_mol": 70.8}
{"bond": "N-S", "radicals_formed": "[NH2] + O=[S](=O)C1OCC(Nc2ccc3ccccc3c2)O1", "enthalpy_of_homolysis_kcal_per_mol": 73.6}
{"bond": "C-N", "radicals_formed": "NS(=O)(=O)C1O[CH]CO1 + [NH]c1ccc2ccccc2c1", "enthalpy_of_homolysis_kcal_per_mol": 78.5}
{"bond": "N-H", "radicals_formed": "NS(=O)(=O)C1OCC([N]c2ccc3ccccc3c2)O1 + [H]", "enthalpy_of_homolysis_kcal_per_mol": 92.9}
{"bond": "C-H", "radicals_formed": "NS(=O)(=O)[C]1OCC(Nc2ccc3ccccc3c2)O1 + [H]", "enthalpy_of_homolysis_kcal_per_mol": 95.6}
{"bond": "C-H", "radicals_formed": "NS(=O)(=O)C1O[CH]C(Nc2ccc3ccccc3c2)O1 + [H]", "enthalpy_of_homolysis_kcal_per_mol": 97.3}
{"bond": "C-H", "radicals_formed": "NS(=O)(=O)C1OC[C](Nc2ccc3ccccc3c2)O1 + [H]", "enthalpy_of_homolysis_kcal_per_mol": 97.6}
{"bond": "C-N", "radicals_formed": "[NH]C1COC(S(N)(=O)=O)O1 + [c]1ccc2ccccc2c1", "enthalpy_of_homolysis_kcal_per_mol": 105.9}
{"bond": "N-H", "radicals_formed": "[NH]S(=O)(=O)C1OCC(Nc2ccc3ccccc3c2)O1 + [H]", "enthalpy_of_homolysis_kcal_per_mol": 108.4}
{"bond": "C-H", "radicals_formed": "NS(=O)(=O)C1OCC(Nc2ccc3cc[c]cc3c2)O1 + [H]", "enthalpy_of_homolysis_kcal_per_mol": 112.7}
{"bond": "C-H", "radicals_formed": "NS(=O)(=O)C1OCC(Nc2[c]cc3ccccc3c2)O1 + [H]", "enthalpy_of_homolysis_kcal_per_mol": 112.7}
{"bond": "C-H", "radicals_formed": "NS(=O)(=O)C1OCC(Nc2ccc3[c]cccc3c2)O1 + [H]", "enthalpy_of_homolysis_kcal_per_mol": 113.0}
{"bond": "C-H", "radicals_formed": "NS(=O)(=O)C1OCC(Nc2ccc3c[c]ccc3c2)O1 + [H]", "enthalpy_of_homolysis_kcal_per_mol": 113.0}
{"bond": "C-H", "radicals_formed": "NS(=O)(=O)C1OCC(Nc2ccc3ccc[c]c3c2)O1 + [H]", "enthalpy_of_homolysis_kcal_per_mol": 113.1}
{"bond": "C-H", "radicals_formed": "NS(=O)(=O)C1OCC(Nc2c[c]c3ccccc3c2)O1 + [H]", "enthalpy_of_homolysis_kcal_per_mol": 113.2}
{"bond": "C-H", "radicals_formed": "NS(=O)(=O)C1OCC(Nc2[c]c3ccccc3cc2)O1 + [H]", "enthalpy_of_homolysis_kcal_per_mol": 113.5}

**NS(=O)(=O)C1SC(OCc2ncccn2)C1C(=O)F**

{"bond": "C-S", "radicals_formed": "N[S](=O)=O + O=C(F)C1[CH]SC1OCc1ncccn1", "enthalpy_of_homolysis_kcal_per_mol": 71.1}
{"bond": "C-O", "radicals_formed": "NS(=O)(=O)C1SC([O])C1C(=O)F + [CH2]c1ncccn1", "enthalpy_of_homolysis_kcal_per_mol": 76.9}
{"bond": "N-S", "radicals_formed": "[NH2] + O=C(F)C1C(OCc2ncccn2)SC1[S](=O)=O", "enthalpy_of_homolysis_kcal_per_mol": 82.0}
{"bond": "C-O", "radicals_formed": "NS(=O)(=O)C1S[CH]C1C(=O)F + [O]Cc1ncccn1", "enthalpy_of_homolysis_kcal_per_mol": 89.4}
{"bond": "C-H", "radicals_formed": "NS(=O)(=O)C1SC(O[CH]c2ncccn2)C1C(=O)F + [H]", "enthalpy_of_homolysis_kcal_per_mol": 89.7}
{"bond": "C-H", "radicals_formed": "NS(=O)(=O)[C]1SC(OCc2ncccn2)C1C(=O)F + [H]", "enthalpy_of_homolysis_kcal_per_mol": 96.3}
{"bond": "C-H", "radicals_formed": "NS(=O)(=O)C1SC(OCc2ncccn2)[C]1C(=O)F + [H]", "enthalpy_of_homolysis_kcal_per_mol": 97.5}
{"bond": "C-C", "radicals_formed": "NS(=O)(=O)C1[CH]C(OCc2ncccn2)S1 + O=[C]F", "enthalpy_of_homolysis_kcal_per_mol": 98.0}
{"bond": "C-H", "radicals_formed": "NS(=O)(=O)C1S[C](OCc2ncccn2)C1C(=O)F + [H]", "enthalpy_of_homolysis_kcal_per_mol": 99.8}
{"bond": "C-C", "radicals_formed": "[CH2]OC1SC(S(N)(=O)=O)C1C(=O)F + [c]1ncccn1", "enthalpy_of_homolysis_kcal_per_mol": 103.0}
{"bond": "C-H", "radicals_formed": "NS(=O)(=O)C1SC(OCc2n[c]ccn2)C1C(=O)F + [H]", "enthalpy_of_homolysis_kcal_per_mol": 110.8}
{"bond": "N-H", "radicals_formed": "[NH]S(=O)(=O)C1SC(OCc2ncccn2)C1C(=O)F + [H]", "enthalpy_of_homolysis_kcal_per_mol": 111.8}
{"bond": "C-H", "radicals_formed": "NS(=O)(=O)C1SC(OCc2nc[c]cn2)C1C(=O)F + [H]", "enthalpy_of_homolysis_kcal_per_mol": 118.6}
{"bond": "C-F", "radicals_formed": "NS(=O)(=O)C1SC(OCc2ncccn2)C1[C]=O + [F]", "enthalpy_of_homolysis_kcal_per_mol": 124.5}

**NS(=O)(=O)C=Cc1ccc2ncc(Cl)nc2c1**

{"bond": "N-S", "radicals_formed": "[NH2] + O=[S](=O)C=Cc1ccc2ncc(Cl)nc2c1", "enthalpy_of_homolysis_kcal_per_mol": 77.7}
{"bond": "C-S", "radicals_formed": "N[S](=O)=O + [CH]=Cc1ccc2ncc(Cl)nc2c1", "enthalpy_of_homolysis_kcal_per_mol": 83.3}
{"bond": "C-Cl", "radicals_formed": "NS(=O)(=O)C=Cc1ccc2nc[c]nc2c1 + [Cl]", "enthalpy_of_homolysis_kcal_per_mol": 91.9}
{"bond": "C-H", "radicals_formed": "NS(=O)(=O)C=[C]c1ccc2ncc(Cl)nc2c1 + [H]", "enthalpy_of_homolysis_kcal_per_mol": 104.3}
{"bond": "N-H", "radicals_formed": "[NH]S(=O)(=O)C=Cc1ccc2ncc(Cl)nc2c1 + [H]", "enthalpy_of_homolysis_kcal_per_mol": 106.3}
{"bond": "C-H", "radicals_formed": "NS(=O)(=O)C=Cc1ccc2n[c]c(Cl)nc2c1 + [H]", "enthalpy_of_homolysis_kcal_per_mol": 107.9}
{"bond": "C-H", "radicals_formed": "NS(=O)(=O)[C]=Cc1ccc2ncc(Cl)nc2c1 + [H]", "enthalpy_of_homolysis_kcal_per_mol": 111.9}
{"bond": "C-H", "radicals_formed": "NS(=O)(=O)C=Cc1[c]cc2ncc(Cl)nc2c1 + [H]", "enthalpy_of_homolysis_kcal_per_mol": 112.7}
{"bond": "C-H", "radicals_formed": "NS(=O)(=O)C=Cc1c[c]c2ncc(Cl)nc2c1 + [H]", "enthalpy_of_homolysis_kcal_per_mol": 115.1}
{"bond": "C-H", "radicals_formed": "NS(=O)(=O)C=Cc1[c]c2nc(Cl)cnc2cc1 + [H]", "enthalpy_of_homolysis_kcal_per_mol": 115.8}
{"bond": "C-C", "radicals_formed": "[CH]=CS(N)(=O)=O + Clc1cnc2cc[c]cc2n1", "enthalpy_of_homolysis_kcal_per_mol": 117.9}